## Heats of reaction (computed, gas phase, 298.15 K, from a machine-learned potential, ±0.03 eV)

reaction: heat of reaction (eV); Gibbs energy of reaction (eV)
C=C(C)COS(=O)(=O)OC + O → COS(=O)(=O)OCC(C)CO: -0.344; 0.143
CC#CCOS(=O)(=O)OC + O → CC#CCO + COS(=O)(=O)O: 0.165; 0.089